Conformers, computed (isolated molecules, atoms numbered as in the SMILES, hydrogens last, from a machine-learned potential, ±0.1 kcal/mol)

O=C(O)[C@@H]1CCC[C@H](CO)N1:

conformer: shape | ΔE (kcal/mol)
1: O1-C2-O3-H12 -1°; O1-C2-C4-C5 94°; C7-C8-C9-O10 178°; C8-C9-O10-H23 39°; C2 on C4 equatorial; C9 on C8 equatorial; hydrogen bond O10-H···N11 2.25 Å | 0.00
2: O1-C2-O3-H12 1°; O1-C2-C4-C5 -17°; C7-C8-C9-O10 -62°; C8-C9-O10-H23 -41°; C2 on C4 equatorial; C9 on C8 equatorial; hydrogen bond O10-H···N11 2.29 Å | 0.70
3: O1-C2-O3-H12 1°; O1-C2-C4-C5 143°; C7-C8-C9-O10 -177°; C8-C9-O10-H23 89°; C2 on C4 equatorial; C9 on C8 equatorial | 1.18
4: O1-C2-O3-H12 -179°; O1-C2-C4-C5 -82°; C7-C8-C9-O10 -59°; C8-C9-O10-H23 -47°; C2 on C4 equatorial; C9 on C8 equatorial; hydrogen bond O3-H···N11 2.01 Å | 1.58
5: O1-C2-O3-H12 -1°; O1-C2-C4-C5 94°; C7-C8-C9-O10 -62°; C8-C9-O10-H23 -165°; C2 on C4 equatorial; C9 on C8 equatorial | 1.85

O=C(O)[C@@H]1CCC[C@@H](Cc2ccccc2)N1:

1: O1-C2-O3-H17 0°; O1-C2-C4-C5 139°; C7-C8-C9-C10 -180°; C8-C9-C10-C11 74°; C2 on C4 equatorial; C9 on C8 axial | 0.00
2: O1-C2-O3-H17 -179°; O1-C2-C4-C5 -83°; C7-C8-C9-C10 -62°; C8-C9-C10-C11 104°; C2 on C4 equatorial; C9 on C8 axial; hydrogen bond O3-H···N16 1.98 Å | 0.34
3: O1-C2-O3-H17 1°; O1-C2-C4-C5 143°; C7-C8-C9-C10 -64°; C8-C9-C10-C11 104°; C2 on C4 equatorial; C9 on C8 axial | 0.68
4: O1-C2-O3-H17 0°; O1-C2-C4-C5 116°; C7-C8-C9-C10 65°; C8-C9-C10-C11 88°; C2 on C4 axial; C9 on C8 equatorial | 0.70
5: O1-C2-O3-H17 -1°; O1-C2-C4-C5 -90°; C7-C8-C9-C10 -63°; C8-C9-C10-C11 -73°; C2 on C4 equatorial; C9 on C8 axial | 1.79

O=C(O)[C@@H]1CCC[C@@H](F)N1:

1: O1-C2-O3-H11 1°; O1-C2-C4-C5 138°; C2 on C4 equatorial; F9 on C8 axial | 0.00
2: O1-C2-O3-H11 -179°; O1-C2-C4-C5 -83°; C2 on C4 equatorial; F9 on C8 axial; hydrogen bond O3-H···N10 2.02 Å | 1.56
3: O1-C2-O3-H11 -1°; O1-C2-C4-C5 101°; C2 on C4 equatorial; F9 on C8 axial | 3.82
4: O1-C2-O3-H11 -178°; O1-C2-C4-C5 139°; C2 on C4 equatorial; F9 on C8 axial | 5.01
5: O1-C2-O3-H11 -1°; O1-C2-C4-C5 -88°; C2 on C4 equatorial; F9 on C8 axial | 5.68

O=C(O)[C@@H]1CCC[C@@H]([N+](=O)[O-])N1:

1: O1-C2-O3-H13 1°; O1-C2-C4-C5 136°; C7-C8-N9-O10 -50°; C2 on C4 equatorial; N9 on C8 axial | 0.00
2: O1-C2-O3-H13 0°; O1-C2-C4-C5 111°; C7-C8-N9-O10 100° | 3.31
3: O1-C2-O3-H13 1°; O1-C2-C4-C5 129°; C7-C8-N9-O10 115° | 4.79
4: O1-C2-O3-H13 -1°; O1-C2-C4-C5 -78°; C7-C8-N9-O10 -77°; C2 on C4 equatorial; N9 on C8 axial | 5.69
5: O1-C2-O3-H13 2°; O1-C2-C4-C5 14°; C7-C8-N9-O10 85°; C2 on C4 axial; N9 on C8 equatorial | 6.82